Tautomers, computed (gas phase, 298.15 K, ±0.3 kcal/mol)

tautomer A: tautomer B, ΔH (A to B) (kcal/mol), ΔG (A to B) (kcal/mol), B at equilibrium (%)
CN=C(O)O: CNC(=O)O, -19.7, -19.9, >99
CS(=O)(=O)N=C(O)O: CS(=O)(=O)NC(=O)O, -6.7, -7.4, >99
CS(=O)N=C(O)O: CS(=O)NC(=O)O, -5.9, -6.7, >99
N#CCN=C(O)O: N#CCNC(=O)O, -17.7, -17.9, >99
N#CN=C(O)O: N#CNC(=O)O, -8.8, -9.3, >99
NCN=C(O)O: NCNC(=O)O, -19.3, -20.1, >99
O=C(O)NC=C(O)O: O=C(O)CNC(=O)O, -20.6, -21.8, >99
OC(O)=CN=C(O)O: O=C(O)CNC(=O)O, -38.6, -38.9, >99
O=C(O)CN=C(O)O: O=C(O)CNC(=O)O, -19.1, -20.3, >99